Bond lengths and angles, computed (gas phase, atoms numbered as in the SMILES, hydrogens last)

COC(=O)C/C=C\C(=O)CCN:

bond: length (Å)
C1-O2: 1.432
O2-C3: 1.340
C3=O4: 1.205
C3-C5: 1.507
C5-C6: 1.494
C6=C7: 1.340
C7-C8: 1.479
C8=O9: 1.220
C8-C10: 1.513
C10-C11: 1.523
C11-N12: 1.456

angle: value (degrees)
C1-O2-C3: 114.6
O2-C3-O4: 123.5
O2-C3-C5: 110.5
O4-C3-C5: 126.0
C3-C5-C6: 112.2
C5-C6-C7: 126.1
C6-C7-C8: 124.5
C7-C8-O9: 122.3
C7-C8-C10: 116.1
O9-C8-C10: 121.7
C8-C10-C11: 113.6
C10-C11-N12: 115.6

Nc1ccc([C@@H]2C[C@@H]2/C=C\[SiH3])cc1:

bond: length (Å)
N1-C2: 1.398
C2:C3: 1.397
C3:C4: 1.386
C4:C5: 1.396
C5-C6: 1.490
C6-C7: 1.494
C7-C8: 1.513
C8-C9: 1.470
C9=C10: 1.343
C10-Si11: 1.857
C5:C12: 1.392
C12:C13: 1.390
C13:C2: 1.394
C8-C6: 1.523

angle: value (degrees)
N1-C2-C3: 120.6
N1-C2-C13: 120.8
C3-C2-C13: 118.6
C2-C3-C4: 120.5
C3-C4-C5: 121.3
C4-C5-C6: 120.3
C4-C5-C12: 117.9
C6-C5-C12: 121.8
C5-C6-C7: 121.1
C5-C6-C8: 120.5
C7-C6-C8: 60.2
C6-C7-C8: 60.8
C7-C8-C9: 118.9
C7-C8-C6: 59.0

C=Cc1cnccc1C(C)(C)CNC[C@@H]1CCC[C@H](C(C)C)C1:

bond: length (Å)
C1=C2: 1.336
C2-C3: 1.476
C3:C4: 1.399
C4:N5: 1.333
N5:C6: 1.331
C6:C7: 1.389
C7:C8: 1.394
C8-C9: 1.527
C9-C10: 1.535
C9-C11: 1.532
C9-C12: 1.554
C12-N13: 1.449
N13-C14: 1.453
C14-C15: 1.523
C15-C16: 1.525
C16-C17: 1.525
C17-C18: 1.527
C18-C19: 1.528
C19-C20: 1.537
C20-C21: 1.525
C20-C22: 1.526
C19-C23: 1.526
C8:C3: 1.410
C23-C15: 1.526

angle: value (degrees)
C1-C2-C3: 123.4
C2-C3-C4: 116.6
C2-C3-C8: 125.2
C4-C3-C8: 118.2
C3-C4-N5: 125.6
C4-N5-C6: 115.7
N5-C6-C7: 123.6
C6-C7-C8: 121.1
C7-C8-C9: 120.5
C7-C8-C3: 115.8
C9-C8-C3: 123.7
C8-C9-C10: 110.2
C8-C9-C11: 111.5
C8-C9-C12: 110.8